# Calculated conformers (isolated molecules, atoms numbered as in the SMILES, hydrogens last, ±0.004 eV)

## C[C@H]1CCC[C@H](C(F)(F)F)CS1

conformer: shape | ΔE (eV)
- 1: C5-C6-C7-F8 179° | 0.000
- 2: C5-C6-C7-F8 180° | 0.112
- 3: C5-C6-C7-F8 174° | 0.136
- 4: C5-C6-C7-F8 57° | 0.154
- 5: C5-C6-C7-F8 -50° | 0.179

## O=C(O)Cc1ccnc(C2CC2)n1

- 1: O1-C2-O3-H14 174°; O1-C2-C4-C5 -144°; C2-C4-C5-C6 137°; N8-C9-C10-C11 -143°; hydrogen bond O3-H···N13 1.79 Å | 0.000
- 2: O1-C2-O3-H14 0°; O1-C2-C4-C5 10°; C2-C4-C5-C6 -65°; N8-C9-C10-C11 34° | 0.055
- 3: O1-C2-O3-H14 0°; O1-C2-C4-C5 -16°; C2-C4-C5-C6 62°; N8-C9-C10-C11 -146° | 0.057
- 4: O1-C2-O3-H14 1°; O1-C2-C4-C5 -116°; C2-C4-C5-C6 -85°; N8-C9-C10-C11 147° | 0.083
- 5: O1-C2-O3-H14 1°; O1-C2-C4-C5 -116°; C2-C4-C5-C6 -82°; N8-C9-C10-C11 -34° | 0.087

## Nc1ccc(OC(F)(F)F)s1

- 1: H12-N1-C2-C3 -13°; C4-C5-O6-C7 88°; C5-O6-C7-F8 179° | 0.000
- 2: H12-N1-C2-C3 126°; C4-C5-O6-C7 3°; C5-O6-C7-F8 179° | 0.071

## CO/C=C(/O)C[SiH3]

- 1: C1-O2-C3-C4 -129°; C3-C4-O5-H12 -2°; C3-C4-C6-Si7 97° | 0.000
- 2: C1-O2-C3-C4 133°; C3-C4-O5-H12 -2°; C3-C4-C6-Si7 98° | 0.004
- 3: C1-O2-C3-C4 -133°; C3-C4-O5-H12 -171°; C3-C4-C6-Si7 9° | 0.027
- 4: C1-O2-C3-C4 143°; C3-C4-O5-H12 150°; C3-C4-C6-Si7 -111° | 0.041
- 5: C1-O2-C3-C4 -142°; C3-C4-O5-H12 -158°; C3-C4-C6-Si7 -104° | 0.045

## CO/C=C(\O)C[SiH3]

- 1: C1-O2-C3-C4 -139°; C3-C4-O5-H12 0°; C3-C4-C6-Si7 -121° | 0.000
- 2: C1-O2-C3-C4 -144°; C3-C4-O5-H12 0°; C3-C4-C6-Si7 -10° | 0.027
- 3: C1-O2-C3-C4 151°; C3-C4-O5-H12 177°; C3-C4-C6-Si7 -114° | 0.251
- 4: C1-O2-C3-C4 -148°; C3-C4-O5-H12 174°; C3-C4-C6-Si7 -117° | 0.252
- 5: C1-O2-C3-C4 -155°; C3-C4-O5-H12 178°; C3-C4-C6-Si7 -2° | 0.257

## C[S@](=O)/C=C/C=C\CN

- 1: C1-S2-C4-C5 119°; C4-C5-C6-C7 -179°; C6-C7-C8-N9 -130°; C7-C8-N9-H19 -174° | 0.000
- 2: C1-S2-C4-C5 118°; C4-C5-C6-C7 178°; C6-C7-C8-N9 114°; C7-C8-N9-H19 -57° | 0.013
- 3: C1-S2-C4-C5 119°; C4-C5-C6-C7 179°; C6-C7-C8-N9 130°; C7-C8-N9-H19 64° | 0.064
- 4: C1-S2-C4-C5 -121°; C4-C5-C6-C7 -177°; C6-C7-C8-N9 -131°; C7-C8-N9-H19 67° | 0.077
- 5: C1-S2-C4-C5 -121°; C4-C5-C6-C7 179°; C6-C7-C8-N9 123°; C7-C8-N9-H19 173° | 0.080